Calculated forces (±0.2 kcal/mol/Å), one bond to hydrogen stretched or pressed. Atoms in the order of the SMILES, hydrogens last

molecule	bond	relaxed length (Å)	length (Å)	force on H, away from its neighbour (kcal/mol/Å)	energy above the relaxed shape (kcal/mol)
C#CC=C=CS	C3–H8	1.084	0.998	88.7	3.6
C=CC/C(CC(=O)OC)=N\C	C2–H14	1.084	1.410	-106.6	23.5